## Tautomeric equilibria (computed, gas phase, 298.15 K, from a machine-learned potential, ±0.018 eV)

| tautomer A | tautomer B | ΔH (A to B) (eV) | ΔG (A to B) (eV) | B at equilibrium (%) |
| --- | --- | --- | --- | --- |
| NCC=NC(O)=CCF | NCC=NC(=O)CCF | -0.584 | -0.608 | >99 |